# Bond dissociation enthalpy by substituent, calculated (isolated molecules, 298.15 K, ±2 kJ/mol)

substituent	molecule	product	bond dissociation enthalpy (kJ/mol)
carboxy	O=C(O)N1CCC([N+](=O)[O-])CC1	O=C(O)N1C[CH]C([N+](=O)[O-])CC1 + [H]	421
ethyl	CCN1CCC([N+](=O)[O-])CC1	CCN1C[CH]C([N+](=O)[O-])CC1 + [H]	428
amino	NN1CCC([N+](=O)[O-])CC1	NN1C[CH]C([N+](=O)[O-])CC1 + [H]	420
hydroxymethyl	O=[N+]([O-])C1CCN(CO)CC1	O=[N+]([O-])C1[CH]CN(CO)CC1 + [H]	428
methyl	CN1CCC([N+](=O)[O-])CC1	CN1C[CH]C([N+](=O)[O-])CC1 + [H]	421